**Conformers, calculated (isolated molecules, atoms numbered as in the SMILES, hydrogens last, ±0.004 eV)**

O=C1N[C@H]([C@H]2CO2)[C@@H]1c1ccc(C(F)(F)F)cc1:

| conformer | shape | energy above the lowest (eV) |
| --- | --- | --- |
| 1 | N3-C4-C5-C6 -26°; C4-C8-C9-C10 -104°; C11-C12-C13-F14 22° | 0.000 |
| 2 | N3-C4-C5-C6 100°; C4-C8-C9-C10 -120°; C11-C12-C13-F14 29° | 0.014 |
| 3 | N3-C4-C5-C6 -136°; C4-C8-C9-C10 -87°; C11-C12-C13-F14 -150° | 0.166 |
| 4 | N3-C4-C5-C6 -136°; C4-C8-C9-C10 -86°; C11-C12-C13-F14 -85° | 0.167 |

O=C1N[C@H]([C@@H]2CO2)[C@H]1c1ccc(C(F)(F)F)cc1:

| conformer | shape | energy above the lowest (eV) |
| --- | --- | --- |
| 1 | N3-C4-C5-C6 153°; C4-C8-C9-C10 -43°; C11-C12-C13-F14 35° | 0.000 |
| 2 | N3-C4-C5-C6 155°; C4-C8-C9-C10 63°; C11-C12-C13-F14 -96° | 0.007 |
| 3 | N3-C4-C5-C6 16°; C4-C8-C9-C10 -79°; C11-C12-C13-F14 -39° | 0.034 |
| 4 | N3-C4-C5-C6 -79°; C4-C8-C9-C10 -59°; C11-C12-C13-F14 162° | 0.054 |

O=C1N[C@H]([C@@H]2CO2)[C@@H]1c1ccc(C(F)(F)F)cc1:

| conformer | shape | energy above the lowest (eV) |
| --- | --- | --- |
| 1 | N3-C4-C5-C6 153°; C4-C8-C9-C10 -105°; C11-C12-C13-F14 -91° | 0.000 |
| 2 | N3-C4-C5-C6 35°; C4-C8-C9-C10 -86°; C11-C12-C13-F14 -120° | 0.061 |
| 3 | N3-C4-C5-C6 35°; C4-C8-C9-C10 -82°; C11-C12-C13-F14 -26° | 0.062 |
| 4 | N3-C4-C5-C6 34°; C4-C8-C9-C10 -90°; C11-C12-C13-F14 180° | 0.062 |